## Conformers, calculated (gas phase, atoms numbered as in the SMILES, hydrogens last, ±0.4 kJ/mol)

### CC(=O)/C(=C\CC(=O)O)C1CC1

conformer: shape | relative energy (kJ/mol)
- 1: C1-C2-C4-C5 148°; C4-C5-C6-C7 96°; C5-C6-C7-O8 104°; C6-C7-O9-H19 -1°; C2-C4-C10-C11 -144°; hydrogen bond O9-H···O3 1.77 Å | 0.0
- 2: C1-C2-C4-C5 148°; C4-C5-C6-C7 98°; C5-C6-C7-O8 104°; C6-C7-O9-H19 0°; C2-C4-C10-C11 88°; hydrogen bond O9-H···O3 1.77 Å | 1.3
- 3: C1-C2-C4-C5 172°; C4-C5-C6-C7 -169°; C5-C6-C7-O8 -1°; C6-C7-O9-H19 -180°; C2-C4-C10-C11 154° | 6.0

### O=[N+]([O-])c1ccc(CC#CCO)cc1

- 1: O1-N2-C4-C5 -179°; C6-C7-C8-C9 -93°; C10-C11-O12-H21 52° | 0.0
- 2: O1-N2-C4-C5 0°; C6-C7-C8-C9 -85°; C10-C11-O12-H21 -52° | 0.2
- 3: O1-N2-C4-C5 180°; C6-C7-C8-C9 -89°; C10-C11-O12-H21 52° | 0.2
- 4: O1-N2-C4-C5 -180°; C6-C7-C8-C9 88°; C10-C11-O12-H21 53° | 0.3
- 5: O1-N2-C4-C5 180°; C6-C7-C8-C9 88°; C10-C11-O12-H21 -51° | 0.6

### C=Cc1ncccc1OC(C)=O

- 1: C1-C2-C3-N4 3°; C7-C8-O9-C10 -82°; C8-O9-C10-C11 -179° | 0.0
- 2: C1-C2-C3-N4 -155°; C7-C8-O9-C10 -98°; C8-O9-C10-C11 -177° | 5.7
- 3: C1-C2-C3-N4 164°; C7-C8-O9-C10 65°; C8-O9-C10-C11 177° | 6.0
- 4: C1-C2-C3-N4 7°; C7-C8-O9-C10 -100°; C8-O9-C10-C11 4° | 13.9
- 5: C1-C2-C3-N4 164°; C7-C8-O9-C10 101°; C8-O9-C10-C11 -6° | 17.4

### O=C1NC(=O)[C@@H](CCl)[C@H]1[N+](=O)[O-]

- 1: C4-C6-C7-Cl8 -176°; C6-C9-N10-O11 -130° | 0.0
- 2: C4-C6-C7-Cl8 55°; C6-C9-N10-O11 -74° | 11.0
- 3: C4-C6-C7-Cl8 -82°; C6-C9-N10-O11 -118° | 11.7

17
O=C1NC(=O)[C@@H](CCl)[C@H]1[N+](=O)[O-] conformer 1, 0.0 kJ/mol
O 1.4113 1.9635 -1.7632
C 1.1155 1.1323 -0.9519
N 1.8084 0.8110 0.1945
C 1.2492 -0.2173 0.9383
O 1.6192 -0.5833 2.0193
C 0.1392 -0.8227 0.0878
C -1.0127 -1.3401 0.9207
Cl -2.2047 -2.1455 -0.1299
C -0.1356 0.2384 -0.9779
N -1.2850 1.1292 -0.6063
O -2.1582 1.3001 -1.4305
O -1.2371 1.6257 0.5128
H 2.6145 1.3309 0.5031
H 0.5933 -1.6718 -0.4302
H -1.5235 -0.5434 1.4505
H -0.6441 -2.0700 1.6334
H -0.3497 -0.1368 -1.9708

17
O=C1NC(=O)[C@@H](CCl)[C@H]1[N+](=O)[O-] conformer 2, 11.0 kJ/mol
O 2.5701 1.4826 -0.0584
C 1.6951 0.6744 0.0694
N 1.6634 -0.3685 0.9728
C 0.6087 -1.2485 0.8147
O 0.4158 -2.2391 1.4639
C -0.2346 -0.7598 -0.3609
C -1.7147 -0.7995 -0.0278
Cl -2.0941 0.1192 1.4494
C 0.4239 0.5673 -0.7745
N -0.4477 1.7709 -0.5551
O -1.3712 1.8901 -1.3468
O -0.1891 2.5169 0.3663
H 2.3904 -0.5125 1.6557
H -0.0790 -1.4795 -1.1678
H -2.3113 -0.3841 -0.8330
H -1.9971 -1.8298 0.1629
H 0.6714 0.5997 -1.8308

17
O=C1NC(=O)[C@@H](CCl)[C@H]1[N+](=O)[O-] conformer 3, 11.7 kJ/mol
O 2.0351 2.1983 -0.3706
C 1.3718 1.2807 0.0254
N 1.1808 0.8924 1.3295
C 0.3367 -0.2029 1.4911
O -0.1050 -0.5895 2.5350
C 0.1307 -0.8055 0.1051
C -1.2526 -1.3998 -0.1129
Cl -1.3449 -3.0443 0.5507
C 0.5467 0.3221 -0.8441
N -0.6567 1.0819 -1.3199
O -0.8864 1.0836 -2.5137
O -1.3338 1.6157 -0.4529
H 1.5147 1.4367 2.1090
H 0.8719 -1.6005 0.0006
H -1.4731 -1.4746 -1.1748
H -2.0181 -0.8060 0.3755
H 1.0821 0.0116 -1.7330

### COc1c(F)ccc([N+](=O)[O-])c1OC(=O)c1csnn1

- 1: C1-O2-C3-C4 64°; C7-C8-N9-O10 -146°; C8-C12-O13-C14 -108°; C12-O13-C14-O15 -1°; O13-C14-C16-C17 -175° | 0.0
- 2: C1-O2-C3-C4 110°; C7-C8-N9-O10 24°; C8-C12-O13-C14 61°; C12-O13-C14-O15 1°; O13-C14-C16-C17 175° | 1.0
- 3: C1-O2-C3-C4 -94°; C7-C8-N9-O10 -156°; C8-C12-O13-C14 -95°; C12-O13-C14-O15 1°; O13-C14-C16-C17 -175° | 1.8
- 4: C1-O2-C3-C4 77°; C7-C8-N9-O10 20°; C8-C12-O13-C14 67°; C12-O13-C14-O15 6°; O13-C14-C16-C17 12° | 8.8

### C=C[C@H](Br)N/C=C/[SiH3]

- 1: C1-C2-C3-Br4 136°; C2-C3-N5-C6 -169°; C3-N5-C6-C7 7° | 0.0
- 2: C1-C2-C3-Br4 134°; C2-C3-N5-C6 -167°; C3-N5-C6-C7 -156° | 0.9
- 3: C1-C2-C3-Br4 -109°; C2-C3-N5-C6 -171°; C3-N5-C6-C7 6° | 1.5
- 4: C1-C2-C3-Br4 139°; C2-C3-N5-C6 63°; C3-N5-C6-C7 163° | 6.3
- 5: C1-C2-C3-Br4 -7°; C2-C3-N5-C6 55°; C3-N5-C6-C7 158° | 8.0

18
C=C[C@H](Br)N/C=C/[SiH3] conformer 1, 0.0 kJ/mol
C 2.8086 0.6161 1.7824
C 1.7784 1.4131 1.5045
C 0.5663 0.9948 0.7456
Br -1.0220 1.7527 1.7748
N 0.4610 -0.3798 0.5421
C -0.4672 -0.9343 -0.3287
C -1.2839 -0.2755 -1.1668
Si -2.4020 -1.1958 -2.3056
H 2.8461 -0.4140 1.4588
H 3.6565 0.9951 2.3328
H 1.7832 2.4465 1.8208
H 0.4687 1.5284 -0.1948
H 0.7015 -0.9478 1.3376
H -0.4652 -2.0171 -0.2966
H -1.2973 0.8086 -1.1486
H -2.2154 -2.6418 -2.0619
H -2.1003 -0.9067 -3.7230
H -3.8170 -0.8424 -2.0734

18
C=C[C@H](Br)N/C=C/[SiH3] conformer 2, 0.9 kJ/mol
C -0.9938 0.6194 3.1242
C -1.2149 -0.5558 2.5381
C -0.8586 -0.8661 1.1258
Br 0.0414 -2.7010 1.1690
N -0.0621 0.0952 0.4994
C 0.1192 0.0533 -0.8766
C 1.1566 0.5844 -1.5398
Si 1.2498 0.5195 -3.3789
H -1.2823 0.7789 4.1521
H -0.5421 1.4467 2.5962
H -1.6865 -1.3634 3.0799
H -1.7294 -1.0902 0.5174
H 0.7514 0.3748 1.0269
H -0.6933 -0.4359 -1.4024
H 1.9468 1.0521 -0.9587
H 0.0514 -0.1912 -3.8700
H 1.2854 1.8729 -3.9705
H 2.4610 -0.1935 -3.8320

18
C=C[C@H](Br)N/C=C/[SiH3] conformer 3, 1.5 kJ/mol
C 2.0920 2.6200 1.2349
C 1.0981 2.4017 0.3781
C 0.7126 1.0433 -0.0778
Br 1.2946 0.9099 -2.0275
N -0.6534 0.7909 0.0794
C -1.2113 -0.4640 -0.1058
C -0.5495 -1.6091 -0.3410
Si -1.4543 -3.2054 -0.4987
H 2.6788 1.8039 1.6336
H 2.3472 3.6204 1.5502
H 0.5239 3.2244 -0.0320
H 1.3062 0.2626 0.3854
H -1.2653 1.5745 -0.0716
H -2.2906 -0.4546 -0.0142
H 0.5269 -1.5774 -0.4672
H -1.1955 -3.8447 -1.8047
H -1.0597 -4.1687 0.5502
H -2.9007 -2.9278 -0.3713

18
C=C[C@H](Br)N/C=C/[SiH3] conformer 4, 6.3 kJ/mol
C 1.3589 2.1784 0.1880
C 1.3643 1.7757 -1.0811
C 1.3329 0.3457 -1.5083
Br 0.0592 0.2547 -3.0962
N 1.0078 -0.5853 -0.5091
C -0.2342 -0.5557 0.1180
C -0.7560 -1.5671 0.8283
Si -2.4000 -1.4120 1.6453
H 1.3010 1.4779 1.0085
H 1.4196 3.2297 0.4262
H 1.4326 2.4924 -1.8877
H 2.2664 0.0577 -1.9799
H 1.3651 -1.5122 -0.6719
H -0.7604 0.3829 -0.0005
H -0.1800 -2.4854 0.9079
H -2.9381 -0.0702 1.3425
H -3.3447 -2.4380 1.1590
H -2.2944 -1.5692 3.1110